Conformers (calculated, isolated molecules, atoms numbered as in the SMILES, hydrogens last, ±0.004 eV)

**COC[C@H](C)[C@]1(N)c2cccc(CO)c2NC[C@H]1/C=N\O**

{"conformer": "1", "shape": "C1-O2-C3-C4 -176°; O2-C3-C4-C5 -177°; C3-C4-C6-N7 -69°; C4-C6-N7-H31 -86°; C11-C12-C13-O14 119°; hydrogen bond N7-H···O2 2.04 Å; hydrogen bond N16-H···O14 2.12 Å", "relative_energy_ev": 0.000}
{"conformer": "2", "shape": "C1-O2-C3-C4 -176°; O2-C3-C4-C5 -177°; C3-C4-C6-N7 -69°; C4-C6-N7-H31 -86°; C11-C12-C13-O14 -128°; hydrogen bond N7-H···O2 2.04 Å; hydrogen bond N16-H···O14 2.19 Å", "relative_energy_ev": 0.072}
{"conformer": "3", "shape": "C1-O2-C3-C4 177°; O2-C3-C4-C5 -69°; C3-C4-C6-N7 -60°; C4-C6-N7-H31 -168°; C11-C12-C13-O14 120°; hydrogen bond N16-H···O14 2.11 Å", "relative_energy_ev": 0.107}
{"conformer": "4", "shape": "C1-O2-C3-C4 79°; O2-C3-C4-C5 -175°; C3-C4-C6-N7 -64°; C4-C6-N7-H31 -83°; C11-C12-C13-O14 -115°; hydrogen bond N7-H···O2 2.08 Å", "relative_energy_ev": 0.218}
{"conformer": "5", "shape": "C1-O2-C3-C4 -83°; O2-C3-C4-C5 -73°; C3-C4-C6-N7 167°; C4-C6-N7-H31 -61°; C11-C12-C13-O14 -123°; hydrogen bond N16-H···O14 2.10 Å", "relative_energy_ev": 0.244}

**COC[C@H](C)[C@]1(N)c2cccc(CO)c2NC[C@@H]1/C=N/O**

{"conformer": "1", "shape": "C1-O2-C3-C4 -179°; O2-C3-C4-C5 -65°; C3-C4-C6-N7 56°; C4-C6-N7-H31 -179°; C11-C12-C13-O14 122°; hydrogen bond N16-H···O14 2.09 Å", "relative_energy_ev": 0.000}
{"conformer": "2", "shape": "C1-O2-C3-C4 -180°; O2-C3-C4-C5 -67°; C3-C4-C6-N7 61°; C4-C6-N7-H31 -173°; C11-C12-C13-O14 122°; hydrogen bond N16-H···O14 2.10 Å", "relative_energy_ev": 0.028}
{"conformer": "3", "shape": "C1-O2-C3-C4 74°; O2-C3-C4-C5 -177°; C3-C4-C6-N7 -64°; C4-C6-N7-H31 -176°; C11-C12-C13-O14 -121°; hydrogen bond N7-H···O2 2.11 Å; hydrogen bond N16-H···O14 2.08 Å", "relative_energy_ev": 0.087}
{"conformer": "4", "shape": "C1-O2-C3-C4 -80°; O2-C3-C4-C5 -63°; C3-C4-C6-N7 156°; C4-C6-N7-H31 -74°; C11-C12-C13-O14 119°; hydrogen bond N16-H···O14 2.10 Å", "relative_energy_ev": 0.108}
{"conformer": "5", "shape": "C1-O2-C3-C4 -76°; O2-C3-C4-C5 -60°; C3-C4-C6-N7 -52°; C4-C6-N7-H31 -162°; C11-C12-C13-O14 122°; hydrogen bond N16-H···O14 2.09 Å", "relative_energy_ev": 0.117}

**COC[C@H](C)[C@]1(N)c2cccc(CO)c2NC[C@@H]1/C=N\O**

{"conformer": "1", "shape": "C1-O2-C3-C4 179°; O2-C3-C4-C5 -66°; C3-C4-C6-N7 -60°; C4-C6-N7-H31 -51°; C11-C12-C13-O14 -125°; hydrogen bond N16-H···O14 2.09 Å", "relative_energy_ev": 0.000}
{"conformer": "2", "shape": "C1-O2-C3-C4 -179°; O2-C3-C4-C5 43°; C3-C4-C6-N7 41°; C4-C6-N7-H31 38°; C11-C12-C13-O14 -120°; hydrogen bond N16-H···O14 2.09 Å", "relative_energy_ev": 0.074}
{"conformer": "3", "shape": "C1-O2-C3-C4 179°; O2-C3-C4-C5 -65°; C3-C4-C6-N7 -64°; C4-C6-N7-H31 -166°; C11-C12-C13-O14 5°", "relative_energy_ev": 0.156}

**COC[C@H](C)[C@H]1[C@H](C(C)C)CS[C@H]1CC(=O)[C@H]1CCCNC1**

{"conformer": "1", "shape": "C1-O2-C3-C4 -79°; O2-C3-C4-C5 -59°; C3-C4-C6-C7 176°; C6-C7-C8-C9 164°; S12-C13-C14-C15 -66°; C15 on C17 equatorial", "relative_energy_ev": 0.000}
{"conformer": "2", "shape": "C1-O2-C3-C4 -178°; O2-C3-C4-C5 -172°; C3-C4-C6-C7 71°; C6-C7-C8-C9 -163°; S12-C13-C14-C15 -65°; C15 on C17 axial", "relative_energy_ev": 0.002}
{"conformer": "3", "shape": "C1-O2-C3-C4 173°; O2-C3-C4-C5 66°; C3-C4-C6-C7 -158°; C6-C7-C8-C9 -57°; S12-C13-C14-C15 -87°; C15 on C17 equatorial", "relative_energy_ev": 0.031}
{"conformer": "4", "shape": "C1-O2-C3-C4 175°; O2-C3-C4-C5 -72°; C3-C4-C6-C7 -60°; C6-C7-C8-C9 180°; S12-C13-C14-C15 -145°; C15 on C17 equatorial", "relative_energy_ev": 0.037}
{"conformer": "5", "shape": "C1-O2-C3-C4 179°; O2-C3-C4-C5 59°; C3-C4-C6-C7 78°; C6-C7-C8-C9 -58°; S12-C13-C14-C15 -70°; C15 on C17 equatorial", "relative_energy_ev": 0.074}